## Bond strengths, computed (gas phase, 298.15 K, ±0.5 kcal/mol)

### CC(C)(C)N1CCN(O)CC1

bond	radicals formed	bond dissociation enthalpy (kcal/mol)
N-O	CC(C)(C)N1CC[N]CC1 + hydroxyl radical ([OH])	63.4
O-H	CC(C)(C)N1CCN([O])CC1 + hydrogen atom ([H])	74.9
C-N	tert-butyl radical (C[C](C)C) + ON1CC[N]CC1	76.0
C-C	methyl radical ([CH3]) + C[C](C)N1CCN(O)CC1	81.0
C-H	CC(C)(C)N1[CH]CN(O)CC1 + hydrogen atom ([H])	92.0
C-H	CC(C)(C)N1C[CH]N(O)CC1 + hydrogen atom ([H])	96.5
C-H	[CH2]C(C)(C)N1CCN(O)CC1 + hydrogen atom ([H])	101.3

### OCCC(CO)C1CC1

bond	radicals formed	bond dissociation enthalpy (kcal/mol)
C-C	OCC[CH]C1CC1 + [CH2]O	85.0
C-C	[CH2]O + [CH2]C(CO)C1CC1	87.1
C-C	[CH2]CO + OC[CH]C1CC1	87.9
C-H	O[CH]CC(CO)C1CC1 + hydrogen atom ([H])	93.3
C-H	OCC[C](CO)C1CC1 + hydrogen atom ([H])	94.2
C-H	O[CH]C(CCO)C1CC1 + hydrogen atom ([H])	94.5
C-O	[CH2]C(CCO)C1CC1 + hydroxyl radical ([OH])	95.4
C-O	hydroxyl radical ([OH]) + [CH2]CC(CO)C1CC1	95.6
C-C	OC[CH]CCO + [CH]1CC1	96.8
C-H	OC[CH]C(CO)C1CC1 + hydrogen atom ([H])	99.0
O-H	[O]CC(CCO)C1CC1 + hydrogen atom ([H])	104.5
C-H	OCCC(CO)[C]1CC1 + hydrogen atom ([H])	105.1
O-H	[O]CCC(CO)C1CC1 + hydrogen atom ([H])	105.8
C-H	OCCC(CO)C1[CH]C1 + hydrogen atom ([H])	108.7

### CS(=O)(=O)CNc1cccc(C=O)c1

bond	radicals formed	bond dissociation enthalpy (kcal/mol)
C-S	C[S](=O)=O + [CH2]Nc1cccc(C=O)c1	63.2
C-S	methyl radical ([CH3]) + O=Cc1cccc(NC[S](=O)=O)c1	68.9
C-N	[CH2]S(C)(=O)=O + [NH]c1cccc(C=O)c1	77.4
C-H	CS(=O)(=O)[CH]Nc1cccc(C=O)c1 + hydrogen atom ([H])	88.2
N-H	CS(=O)(=O)C[N]c1cccc(C=O)c1 + hydrogen atom ([H])	90.0
C-H	CS(=O)(=O)CNc1cccc([C]=O)c1 + hydrogen atom ([H])	91.5
C-C	CS(=O)(=O)CNc1c[c]ccc1 + formyl radical ([CH]=O)	99.3
C-N	CS(=O)(=O)C[NH] + O=Cc1c[c]ccc1	102.3
C-H	[CH2]S(=O)(=O)CNc1cccc(C=O)c1 + hydrogen atom ([H])	104.2
C-H	CS(=O)(=O)CNc1[c]ccc(C=O)c1 + hydrogen atom ([H])	112.7
C-H	CS(=O)(=O)CNc1c[c]cc(C=O)c1 + hydrogen atom ([H])	113.1
C-H	CS(=O)(=O)CNc1[c]c(C=O)ccc1 + hydrogen atom ([H])	114.1
C-H	CS(=O)(=O)CNc1cc[c]c(C=O)c1 + hydrogen atom ([H])	114.7

### C=Cc1ccc2ccc(S)cc2n1

bond	radicals formed	bond dissociation enthalpy (kcal/mol)
S-H	C=Cc1ccc2ccc([S])cc2n1 + hydrogen atom ([H])	80.9
C-S	C=Cc1ccc2cc[c]cc2n1 + sulfanyl radical ([SH])	88.1
C-H	C=[C]c1ccc2ccc(S)cc2n1 + hydrogen atom ([H])	105.3
C-H	[CH]=Cc1ccc2ccc(S)cc2n1 + hydrogen atom ([H])	110.7
C-C	vinyl radical ([CH]=C) + Sc1ccc2cc[c]nc2c1	111.4
C-H	C=Cc1[c]cc2ccc(S)cc2n1 + hydrogen atom ([H])	112.3
C-H	C=Cc1c[c]c2ccc(S)cc2n1 + hydrogen atom ([H])	112.5
C-H	C=Cc1ccc2[c]cc(S)cc2n1 + hydrogen atom ([H])	112.9
C-H	C=Cc1ccc2c[c]c(S)cc2n1 + hydrogen atom ([H])	113.7
C-H	C=Cc1ccc2ccc(S)[c]c2n1 + hydrogen atom ([H])	115.0

### CCc1cccc(S(=O)(=O)NCO)c1

bond	radicals formed	bond dissociation enthalpy (kcal/mol)
N-S	CCc1cccc([S](=O)=O)c1 + [NH]CO	75.7
C-C	methyl radical ([CH3]) + [CH2]c1cccc(S(=O)(=O)NCO)c1	78.0
C-S	CCc1c[c]ccc1 + O=[S](=O)NCO	87.4
C-H	C[CH]c1cccc(S(=O)(=O)NCO)c1 + hydrogen atom ([H])	87.5
C-N	CCc1cccc(S([NH])(=O)=O)c1 + [CH2]O	92.1
C-H	CCc1cccc(S(=O)(=O)N[CH]O)c1 + hydrogen atom ([H])	95.0
C-O	[CH2]NS(=O)(=O)c1cccc(CC)c1 + hydroxyl radical ([OH])	95.2
C-H	[CH2]Cc1cccc(S(=O)(=O)NCO)c1 + hydrogen atom ([H])	102.0
C-C	ethyl radical ([CH2]C) + O=S(=O)(NCO)c1c[c]ccc1	103.3
N-H	CCc1cccc(S(=O)(=O)[N]CO)c1 + hydrogen atom ([H])	105.2
O-H	CCc1cccc(S(=O)(=O)NC[O])c1 + hydrogen atom ([H])	107.6
C-H	CCc1[c]ccc(S(=O)(=O)NCO)c1 + hydrogen atom ([H])	112.9
C-H	CCc1c[c]cc(S(=O)(=O)NCO)c1 + hydrogen atom ([H])	113.1
C-H	CCc1[c]c(S(=O)(=O)NCO)ccc1 + hydrogen atom ([H])	114.3
C-H	CCc1cc[c]c(S(=O)(=O)NCO)c1 + hydrogen atom ([H])	114.9

### C#Cc1cccc(C)c1

bond	radicals formed	bond dissociation enthalpy (kcal/mol)
C-H	C#Cc1cccc([CH2])c1 + hydrogen atom ([H])	89.8
C-C	C#Cc1c[c]ccc1 + methyl radical ([CH3])	103.5
C-H	C#Cc1c[c]cc(C)c1 + hydrogen atom ([H])	112.7
C-H	C#Cc1cc[c]c(C)c1 + hydrogen atom ([H])	112.8
C-H	C#Cc1[c]c(C)ccc1 + hydrogen atom ([H])	113.8
C-H	C#Cc1[c]ccc(C)c1 + hydrogen atom ([H])	114.2
C-H	[C]#Cc1cccc(C)c1 + hydrogen atom ([H])	130.5
C-C	[C]#C + Cc1c[c]ccc1	139.6